**Bond lengths and angles (calculated, gas phase, atoms numbered as in the SMILES, hydrogens last)**

**C=CC[C@H]1C=C[C@H](F)C=C1**

bond	length (Å)
C1=C2	1.332
C2-C3	1.496
C3-C4	1.544
C4-C5	1.495
C5=C6	1.332
C6-C7	1.490
C7-F8	1.407
C7-C9	1.490
C9=C10	1.333
C10-C4	1.496
C1-H11	1.082
C1-H12	1.080
C2-H13	1.086
C3-H14	1.091
C3-H15	1.093
C4-H16	1.098
C5-H17	1.084
C6-H18	1.082
C7-H19	1.093
C9-H20	1.082
C10-H21	1.083

angle	value (degrees)
C1-C2-C3	124.7
C2-C3-C4	112.5
C3-C4-C5	110.7
C3-C4-C10	111.2
C5-C4-C10	112.3
C4-C5-C6	124.1
C5-C6-C7	122.9
C6-C7-F8	108.5
C6-C7-C9	113.5
F8-C7-C9	108.6
C7-C9-C10	123.1
C9-C10-C4	123.8

**C=CC[C@H]1C=C[C@@H](Oc2ccccc2)C=C1**

bond	length (Å)
C1=C2	1.332
C2-C3	1.495
C3-C4	1.544
C4-C5	1.496
C5=C6	1.333
C6-C7	1.498
C7-O8	1.437
O8-C9	1.362
C9:C10	1.393
C10:C11	1.395
C11:C12	1.386
C12:C13	1.394
C13:C14	1.384
C7-C15	1.494
C15=C16	1.331
C16-C4	1.496
C14:C9	1.397
C1-H17	1.082
C1-H18	1.080
C2-H19	1.086
C3-H20	1.091
C3-H21	1.093
C4-H22	1.098
C5-H23	1.083
C6-H24	1.082
C7-H25	1.096
C10-H26	1.079
C11-H27	1.081
C12-H28	1.080
C13-H29	1.081
C14-H30	1.081
C15-H31	1.082
C16-H32	1.084

angle	value (degrees)
C1-C2-C3	124.7
C2-C3-C4	112.7
C3-C4-C5	111.0
C3-C4-C16	110.3
C5-C4-C16	112.0
C4-C5-C6	124.1
C5-C6-C7	123.3
C6-C7-O8	110.8
C6-C7-C15	112.7
O8-C7-C15	106.0
C7-O8-C9	118.6
O8-C9-C10	125.2
O8-C9-C14	115.0
C10-C9-C14	119.7

**C=CC[C@H]1C=C[C@H](SC)C=C1**

bond	length (Å)
C1=C2	1.332
C2-C3	1.496
C3-C4	1.543
C4-C5	1.499
C5=C6	1.334
C6-C7	1.492
C7-S8	1.836
S8-C9	1.799
C7-C10	1.492
C10=C11	1.334
C11-C4	1.499
C1-H12	1.080
C1-H13	1.082
C2-H14	1.086
C3-H15	1.094
C3-H16	1.092
C4-H17	1.099
C5-H18	1.084
C6-H19	1.083
C7-H20	1.092
C9-H21	1.088
C9-H22	1.087
C9-H23	1.088
C10-H24	1.083
C11-H25	1.083

angle	value (degrees)
C1-C2-C3	124.6
C2-C3-C4	112.9
C3-C4-C5	110.2
C3-C4-C11	111.1
C5-C4-C11	112.0
C4-C5-C6	124.1
C5-C6-C7	123.0
C6-C7-S8	110.4
C6-C7-C10	112.9
S8-C7-C10	110.5
C7-S8-C9	99.9
C7-C10-C11	123.2
C10-C11-C4	123.8

**C=CC[C@H]1C=C[C@@H](c2ccc(C#N)cc2)C=C1**

bond	length (Å)
C1=C2	1.332
C2-C3	1.496
C3-C4	1.545
C4-C5	1.498
C5=C6	1.333
C6-C7	1.502
C7-C8	1.518
C8:C9	1.397
C9:C10	1.385
C10:C11	1.398
C11-C12	1.434
C12#N13	1.158
C11:C14	1.394
C14:C15	1.389
C7-C16	1.505
C16=C17	1.333
C17-C4	1.499
C15:C8	1.393
C1-H18	1.081
C1-H19	1.082
C2-H20	1.085
C3-H21	1.093
C3-H22	1.092
C4-H23	1.097
C5-H24	1.084
C6-H25	1.083
C7-H26	1.096
C9-H27	1.082
C10-H28	1.080
C14-H29	1.080
C15-H30	1.082
C16-H31	1.083
C17-H32	1.085

angle	value (degrees)
C1-C2-C3	124.4
C2-C3-C4	113.5
C3-C4-C5	111.4
C3-C4-C17	111.5
C5-C4-C17	111.8
C4-C5-C6	124.3
C5-C6-C7	123.9
C6-C7-C8	111.1
C6-C7-C16	111.8
C8-C7-C16	110.1
C7-C8-C9	120.0
C7-C8-C15	121.0
C9-C8-C15	119.1
C8-C9-C10	120.7

**C=CC[C@H]1C=C[C@H](c2ccc(C#N)cc2)C=C1**

bond	length (Å)
C1=C2	1.332
C2-C3	1.496
C3-C4	1.544
C4-C5	1.498
C5=C6	1.333
C6-C7	1.503
C7-C8	1.518
C8:C9	1.392
C9:C10	1.389
C10:C11	1.394
C11-C12	1.434
C12#N13	1.158
C11:C14	1.398
C14:C15	1.385
C7-C16	1.503
C16=C17	1.333
C17-C4	1.498
C15:C8	1.396
C1-H18	1.080
C1-H19	1.082
C2-H20	1.086
C3-H21	1.092
C3-H22	1.094
C4-H23	1.098
C5-H24	1.084
C6-H25	1.083
C7-H26	1.096
C9-H27	1.082
C10-H28	1.080
C14-H29	1.080
C15-H30	1.082
C16-H31	1.084
C17-H32	1.083

angle	value (degrees)
C1-C2-C3	124.5
C2-C3-C4	112.9
C3-C4-C5	110.1
C3-C4-C17	111.0
C5-C4-C17	111.9
C4-C5-C6	124.3
C5-C6-C7	123.8
C6-C7-C8	110.5
C6-C7-C16	111.8
C8-C7-C16	110.7
C7-C8-C9	121.1
C7-C8-C15	119.9
C9-C8-C15	119.0
C8-C9-C10	120.9